Relaxed molecules: calculated positions (Å); atoms in the order of the SMILES, hydrogens last

{"atoms": ["C", "C", "C", "C", "C", "C", "C", "C", "C", "C", "C", "H", "H", "H", "H", "H", "H", "H", "H", "H", "H", "H", "H", "H", "H"],
 "positions": [[-2.13, -1.8, 3.4], [-0.81, -1.32, 2.88], [-0.64, -0.18, 2.21], [0.68, 0.3, 1.68], [0.68, 0.46, 0.18], [1.0, 1.67, -0.43], [1.0, 1.8, -1.81], [0.67, 0.73, -2.63], [0.65, 0.86, -4.13], [0.35, -0.49, -2.03], [0.35, -0.62, -0.65], [-2.36, -2.79, 3.0], [-2.11, -1.9, 4.49], [-2.93, -1.12, 3.13], [0.06, -1.94, 3.09], [-1.5, 0.44, 1.99], [1.46, -0.4, 1.98], [0.93, 1.27, 2.13], [1.26, 2.52, 0.19], [1.25, 2.75, -2.26], [-0.36, 0.72, -4.52], [1.0, 1.85, -4.44], [1.29, 0.11, -4.6], [0.1, -1.34, -2.64], [0.09, -1.57, -0.19]]}

Bonds of each atom but hydrogen, with their lengths:
C1: C2 1.50, H12 1.09, H13 1.09, H14 1.08
C2: C1 1.50, C3 1.33, H15 1.09
C3: C2 1.33, C4 1.50, H16 1.08
C4: C3 1.50, C5 1.51, H17 1.09, H18 1.10
C5: C4 1.51, C6 1.39, C11 1.40
C6: C5 1.39, C7 1.39, H19 1.08
C7: C6 1.39, C8 1.39, H20 1.08
C8: C7 1.39, C9 1.51, C10 1.40
C9: C8 1.51, H21 1.09, H22 1.09, H23 1.09
C10: C8 1.40, C11 1.39, H24 1.08
C11: C5 1.40, C10 1.39, H25 1.09

Double bond: C2=C3
Aromatic bonds: C5:C6, C5:C11, C6:C7, C7:C8, C8:C10, C10:C11

SMILES: C/C=C/Cc1ccc(C)cc1


{"atoms": ["C", "N", "C", "C", "C", "C", "C", "C", "O", "C", "S", "C", "O", "O", "H", "H", "H", "H", "H", "H", "H", "H", "H", "H", "H", "H", "H"],
 "positions": [[-2.45, 1.69, -1.22], [-1.57, 0.74, -0.54], [-1.33, 0.98, 0.79], [-0.58, 0.32, 1.71], [0.12, -0.93, 1.59], [-0.1, -2.13, 0.97], [0.99, -2.99, 1.31], [1.79, -2.26, 2.12], [1.29, -1.01, 2.31], [-0.63, 0.07, -1.38], [0.85, 1.02, -1.85], [1.98, 0.83, -0.51], [0.48, 2.4, -1.95], [1.4, 0.33, -2.98], [-1.93, 2.61, -1.47], [-3.29, 1.9, -0.57], [-2.83, 1.23, -2.13], [-1.84, 1.86, 1.15], [-0.52, 0.79, 2.68], [-0.98, -2.38, 0.39], [1.14, -4.01, 1.01], [2.71, -2.48, 2.64], [-1.08, -0.15, -2.35], [-0.25, -0.86, -0.95], [2.16, -0.22, -0.34], [2.89, 1.33, -0.83], [1.57, 1.31, 0.38]]}

Bonds of each atom but hydrogen, with their lengths:
C1: N2 1.46, H15 1.09, H16 1.08, H17 1.09
N2: C1 1.46, C3 1.37, C10 1.43
C3: N2 1.37, C4 1.36, H18 1.08
C4: C3 1.36, C5 1.44, H19 1.08
C5: C4 1.44, C6 1.37, O9 1.38
C6: C5 1.37, C7 1.43, H20 1.08
C7: C6 1.43, C8 1.35, H21 1.07
C8: C7 1.35, O9 1.36, H22 1.08
O9: C5 1.38, C8 1.36
C10: N2 1.43, S11 1.82, H23 1.09, H24 1.09
S11: C10 1.82, C12 1.76, O13 1.43, O14 1.43
C12: S11 1.76, H25 1.08, H26 1.09, H27 1.09
O13: S11 1.43
O14: S11 1.43

Double bonds: C3=C4, S11=O13, S11=O14
Aromatic bonds: C5:C6, C5:O9, C6:C7, C7:C8, C8:O9

SMILES: CN(/C=C\c1ccco1)CS(C)(=O)=O


{"atoms": ["C", "C", "C", "C", "C", "C", "C", "Br", "O", "H", "H", "H", "H", "H", "H", "H", "H", "H"],
 "positions": [[1.4, 1.39, -0.64], [0.03, 0.74, -0.83], [-1.09, 1.7, -0.45], [-0.07, -0.53, -0.06], [-0.26, -1.83, -0.41], [-0.27, -2.59, 0.81], [-0.08, -1.69, 1.8], [0.03, -1.87, 3.64], [0.04, -0.43, 1.3], [1.47, 2.3, -1.24], [1.54, 1.66, 0.41], [2.2, 0.71, -0.93], [-0.08, 0.46, -1.88], [-1.01, 1.98, 0.6], [-1.03, 2.61, -1.05], [-2.07, 1.25, -0.61], [-0.38, -2.21, -1.41], [-0.39, -3.65, 0.94]]}

Bonds of each atom but hydrogen, with their lengths:
C1: C2 1.53, H10 1.09, H11 1.09, H12 1.09
C2: C1 1.53, C3 1.52, C4 1.49, H13 1.09
C3: C2 1.52, H14 1.09, H15 1.09, H16 1.09
C4: C2 1.49, C5 1.36, O9 1.37
C5: C4 1.36, C6 1.44, H17 1.08
C6: C5 1.44, C7 1.35, H18 1.07
C7: C6 1.35, Br8 1.85, O9 1.36
Br8: C7 1.85
O9: C4 1.37, C7 1.36

Aromatic bonds: C4:C5, C4:O9, C5:C6, C6:C7, C7:O9

SMILES: CC(C)c1ccc(Br)o1


{"atoms": ["C", "C", "O", "C", "C", "C", "C", "C", "F", "F", "C", "C", "H", "H", "H", "H", "H", "H", "H", "H", "H", "H", "H", "H", "H", "H"],
 "positions": [[-2.67, 1.55, -0.4], [-1.18, 1.7, -0.27], [-0.69, 2.49, 0.51], [-0.31, 0.82, -1.18], [-0.72, -0.65, -1.1], [-0.35, -1.26, 0.25], [1.15, -1.13, 0.5], [1.51, -1.72, 1.84], [1.16, -3.04, 1.89], [2.86, -1.67, 2.04], [1.58, 0.34, 0.44], [1.17, 0.98, -0.88], [-2.98, 1.45, -1.44], [-3.15, 2.41, 0.06], [-3.0, 0.65, 0.13], [-0.53, 1.18, -2.19], [-0.19, -1.19, -1.89], [-1.78, -0.78, -1.3], [-0.9, -0.75, 1.05], [-0.64, -2.31, 0.28], [1.69, -1.71, -0.25], [1.03, -1.22, 2.68], [2.66, 0.41, 0.57], [1.12, 0.88, 1.26], [1.73, 0.52, -1.7], [1.44, 2.04, -0.87]]}

Bonds of each atom but hydrogen, with their lengths:
C1: C2 1.50, H13 1.09, H14 1.09, H15 1.10
C2: C1 1.50, O3 1.21, C4 1.54
O3: C2 1.21
C4: C2 1.54, C5 1.53, C12 1.52, H16 1.09
C5: C4 1.53, C6 1.53, H17 1.09, H18 1.09
C6: C5 1.53, C7 1.53, H19 1.10, H20 1.09
C7: C6 1.53, C8 1.51, C11 1.53, H21 1.09
C8: C7 1.51, F9 1.37, F10 1.37, H22 1.09
F9: C8 1.37
F10: C8 1.37
C11: C7 1.53, C12 1.52, H23 1.09, H24 1.08
C12: C4 1.52, C11 1.52, H25 1.09, H26 1.09

Double bond: C2=O3

SMILES: CC(=O)[C@@H]1CC[C@H](C(F)F)CC1


{"atoms": ["F", "C", "F", "C", "C", "C", "C", "C", "C", "C", "C", "C", "C", "C", "C", "C", "C", "H", "H", "H", "H", "H", "H", "H", "H", "H", "H", "H", "H"],
 "positions": [[3.38, 3.72, -2.67], [3.06, 3.01, -1.56], [3.78, 1.86, -1.59], [1.58, 2.72, -1.52], [0.69, 3.61, -2.11], [-0.68, 3.35, -2.03], [-1.13, 2.21, -1.37], [-0.24, 1.31, -0.78], [-0.78, 0.13, -0.1], [-0.07, -0.84, 0.49], [-0.61, -2.02, 1.17], [0.29, -2.93, 1.74], [-0.16, -4.07, 2.39], [-1.52, -4.32, 2.48], [-2.43, -3.43, 1.92], [-1.98, -2.29, 1.27], [1.13, 1.59, -0.86], [3.4, 3.59, -0.69], [1.05, 4.48, -2.63], [-1.38, 4.02, -2.49], [-2.19, 2.01, -1.32], [-1.86, 0.06, -0.11], [1.01, -0.77, 0.5], [1.35, -2.74, 1.66], [0.55, -4.76, 2.82], [-1.88, -5.21, 2.99], [-3.49, -3.62, 1.99], [-2.7, -1.6, 0.85], [1.85, 0.91, -0.42]]}

Bonds of each atom but hydrogen, with their lengths:
F1: C2 1.36
C2: F1 1.36, F3 1.36, C4 1.51, H18 1.10
F3: C2 1.36
C4: C2 1.51, C5 1.39, C17 1.38
C5: C4 1.39, C6 1.40, H19 1.08
C6: C5 1.40, C7 1.39, H20 1.07
C7: C6 1.39, C8 1.40, H21 1.08
C8: C7 1.40, C9 1.47, C17 1.40
C9: C8 1.47, C10 1.34, H22 1.08
C10: C9 1.34, C11 1.47, H23 1.08
C11: C10 1.47, C12 1.40, C16 1.40
C12: C11 1.40, C13 1.39, H24 1.08
C13: C12 1.39, C14 1.39, H25 1.08
C14: C13 1.39, C15 1.39, H26 1.09
C15: C14 1.39, C16 1.39, H27 1.08
C16: C11 1.40, C15 1.39, H28 1.08
C17: C4 1.38, C8 1.40, H29 1.08

Double bond: C9=C10
Aromatic bonds: C4:C5, C4:C17, C5:C6, C6:C7, C7:C8, C8:C17, C11:C12, C11:C16, C12:C13, C13:C14, C14:C15, C15:C16

SMILES: FC(F)c1cccc(/C=C/c2ccccc2)c1


{"atoms": ["C", "C", "O", "C", "C", "C", "C", "S", "C", "O", "H", "H", "H", "H", "H", "H", "H", "H", "H", "H", "H", "H"],
 "positions": [[-1.44, 2.09, -0.42], [-0.1, 1.53, -0.04], [0.94, 2.03, -0.42], [-0.06, 0.37, 0.93], [-1.31, -0.47, 1.25], [-0.41, -1.72, 1.33], [0.7, -0.95, 0.57], [0.65, -1.38, -1.19], [2.15, -0.57, -1.72], [-0.5, -0.63, -1.77], [-1.31, 3.01, -0.97], [-2.05, 2.26, 0.47], [-1.95, 1.36, -1.04], [0.38, 0.75, 1.85], [-1.87, -0.21, 2.15], [-1.98, -0.53, 0.4], [-0.77, -2.63, 0.85], [-0.1, -1.95, 2.35], [1.72, -1.06, 0.91], [2.13, 0.48, -1.44], [3.0, -1.08, -1.26], [2.19, -0.69, -2.8]]}

Bonds of each atom but hydrogen, with their lengths:
C1: C2 1.50, H11 1.08, H12 1.09, H13 1.09
C2: C1 1.50, O3 1.21, C4 1.51
O3: C2 1.21
C4: C2 1.51, C5 1.54, C7 1.57, H14 1.09
C5: C4 1.54, C6 1.54, H15 1.09, H16 1.08
C6: C5 1.54, C7 1.55, H17 1.09, H18 1.09
C7: C4 1.57, C6 1.55, S8 1.81, H19 1.08
S8: C7 1.81, C9 1.79, O10 1.49
C9: S8 1.79, H20 1.09, H21 1.09, H22 1.09
O10: S8 1.49

Double bonds: C2=O3, S8=O10

SMILES: CC(=O)[C@H]1CC[C@H]1[S@](C)=O